## Computed reaction enthalpies from bond strengths (isolated molecules, 298.15 K, bond dissociation enthalpies in kcal/mol, from a machine-learned potential, ±0.6 kcal/mol)

N#CC(CN)NC(=O)c1ccccc1 + O (water) -> N#CC(O)NC(=O)c1ccccc1 + CN (methylamine)
Broken: C-C in N#CC(CN)NC(=O)c1ccccc1 70.5, O-H in O (water) 118.6
Formed: C-O in N#CC(O)NC(=O)c1ccccc1 81.9, C-H in CN (methylamine) 92.7
ΔH = 189.1 - 174.6 = 14.5 kcal/mol